Calculated positions (bohr), relaxed positions (bohr), forces (hartree/bohr, ±0.00018) and work on the way back, half of force times distance (hartree), distorted molecules. Atoms in the order of the SMILES, hydrogens last

CC(=O)CCOCc1ccc(C#N)cc1

atom x y z x0 y0 z0 Fx Fy Fz work
C1 -1.279 0.354 -4.235 -1.279 0.354 -4.235 0.0003 -0.0001 -0.0001 0.0000
C2 -2.958 -0.669 -2.186 -2.958 -0.669 -2.186 0.0004 0.0006 -0.0001 0.0000
O3 -3.350 -2.911 -1.931 -3.350 -2.911 -1.931 -0.0003 -0.0007 0.0001 0.0000
C4 -4.205 1.275 -0.484 -4.205 1.275 -0.484 -0.0002 0.0000 -0.0002 0.0000
C5 -5.045 0.279 2.078 -5.045 0.279 2.078 0.0004 -0.0003 0.0000 0.0000
O6 -3.106 0.241 3.928 -3.106 0.241 3.928 -0.0002 -0.0003 -0.0001 0.0000
C7 -1.291 -1.695 3.621 -1.291 -1.695 3.621 0.0001 0.0003 0.0004 0.0000
C8 0.984 -0.876 2.103 0.984 -0.876 2.103 0.0000 -0.0003 -0.0003 0.0000
C9 2.291 -2.618 0.621 2.291 -2.618 0.621 -0.0001 0.0005 0.0004 0.0000
C10 4.421 -1.898 -0.727 4.421 -1.898 -0.727 0.0004 0.0023 0.0004 0.0000
C11 5.253 0.603 -0.610 5.253 0.603 -0.610 -0.0034 -0.0010 0.0021 0.0000
C12 7.430 1.374 -2.030 7.430 1.374 -2.030 -0.3914 -0.1388 0.2573 0.0000
N13 8.973 1.920 -3.044 9.183 1.995 -3.182 0.3938 0.1395 -0.2587 0.0644
C14 3.954 2.364 0.869 3.954 2.364 0.869 0.0015 -0.0014 -0.0016 0.0000
C15 1.836 1.615 2.218 1.836 1.615 2.218 -0.0005 0.0001 0.0003 0.0000
H16 0.362 1.256 -3.368 0.362 1.256 -3.368 0.0000 -0.0002 0.0001 0.0000
H17 -2.272 1.802 -5.312 -2.272 1.802 -5.312 -0.0001 0.0002 -0.0001 0.0000
H18 -0.666 -1.160 -5.476 -0.666 -1.160 -5.476 -0.0001 0.0001 0.0001 0.0000
H19 -2.981 2.917 -0.260 -2.981 2.917 -0.260 0.0000 0.0000 0.0001 0.0000
H20 -5.873 1.927 -1.522 -5.873 1.927 -1.522 -0.0001 0.0000 0.0000 0.0000
H21 -6.484 1.522 2.854 -6.484 1.522 2.854 -0.0003 0.0002 0.0001 0.0000
H22 -5.849 -1.610 1.850 -5.849 -1.610 1.850 0.0001 0.0002 0.0001 0.0000
H23 -0.670 -2.198 5.523 -0.670 -2.198 5.523 -0.0001 0.0000 -0.0002 0.0000
H24 -2.142 -3.365 2.753 -2.142 -3.365 2.753 0.0000 0.0000 0.0001 0.0000
H25 1.608 -4.539 0.484 1.608 -4.539 0.484 -0.0002 -0.0003 0.0000 0.0000
H26 5.424 -3.243 -1.887 5.424 -3.243 -1.887 0.0002 -0.0005 -0.0003 0.0000
H27 4.615 4.294 0.948 4.615 4.294 0.948 -0.0002 0.0000 0.0002 0.0000
H28 0.811 2.965 3.358 0.811 2.965 3.358 0.0000 -0.0001 0.0001 0.0000

Sum of the work: 0.0644 hartree. Energy above the relaxed shape: 0.0554 hartree

N#CC[C@@H]1C=COC1

atom x y z x0 y0 z0 Fx Fy Fz work
N1 5.954 2.103 1.639 5.904 2.314 1.641 0.1055 0.0687 0.0016 0.0046
C2 4.152 1.043 1.516 4.252 0.887 1.586 -0.1225 -0.0884 0.0163 0.0013
C3 1.906 -0.709 1.646 2.088 -0.831 1.480 0.0547 -0.0381 -0.0563 0.0120
C4 -0.442 0.533 0.875 -0.372 0.586 0.861 0.0036 0.0404 0.0035 0.0012
C5 -2.625 -1.170 0.694 -2.558 -1.235 0.692 0.0132 -0.0132 0.1499 0.0007
C6 -3.246 -1.441 -1.543 -3.088 -1.586 -1.746 -0.0039 -0.0333 -0.1694 0.0193
O7 -1.784 -0.426 -3.655 -1.699 -0.158 -3.376 0.0061 0.0476 0.1030 0.0210
C8 -0.306 1.565 -1.851 -0.397 1.671 -1.825 -0.0172 0.0387 -0.0335 0.0024
H9 2.426 -2.264 0.158 2.443 -2.261 0.039 -0.0104 0.0247 0.0241 -0.0015
H10 1.669 -1.762 3.341 1.923 -1.797 3.292 0.0082 0.0010 0.0219 0.0005
H11 -0.633 2.057 2.348 -0.655 2.077 2.249 -0.0095 -0.0047 -0.0214 0.0011
H12 -3.363 -2.448 2.349 -3.414 -2.218 2.253 0.0128 0.0332 -0.0365 0.0052
H13 -4.280 -2.874 -2.383 -4.422 -2.847 -2.626 -0.0341 -0.0219 -0.0054 0.0028
H14 -1.417 3.527 -1.733 -1.477 3.425 -1.895 0.0194 -0.0455 -0.0167 0.0031
H15 1.596 1.919 -2.799 1.470 1.977 -2.627 -0.0258 -0.0094 0.0188 0.0030

Sum of the work: 0.0767 hartree. Energy above the relaxed shape: 0.0814 hartree

CN(C)C1=C[C@@H](Br)C1

atom x y z x0 y0 z0 Fx Fy Fz work
C1 0.038 3.966 0.656 0.052 3.838 0.665 0.0128 -0.0605 -0.0290 0.0038
N2 0.962 1.272 1.131 0.980 1.317 1.195 0.0179 0.1058 0.0323 0.0036
C3 1.176 0.726 3.720 1.174 0.676 3.847 -0.0327 0.0336 0.0562 0.0028
C4 0.256 -0.472 -0.391 0.193 -0.582 -0.354 -0.0405 -0.1032 -0.0087 0.0068
C5 -0.118 -3.121 -0.080 -0.123 -3.113 -0.124 -0.0029 0.1075 -0.0946 0.0025
C6 -0.681 -3.225 -2.948 -0.651 -3.425 -2.871 0.0191 -0.0652 0.0266 0.0078
Br7 -4.003 -4.750 -3.784 -4.017 -4.754 -3.741 -0.0032 0.0064 -0.0010 0.0000
C8 -0.416 -0.376 -3.113 -0.407 -0.513 -3.146 0.0091 -0.0425 0.0234 0.0026
H9 1.283 5.209 1.557 1.279 5.219 1.572 0.0127 0.0192 0.0148 0.0002
H10 0.136 4.182 -1.382 0.081 4.173 -1.361 -0.0002 0.0070 -0.0006 0.0000
H11 -1.887 4.076 1.216 -1.881 4.121 1.356 -0.0163 0.0071 0.0106 0.0009
H12 -0.781 0.539 4.706 -0.688 0.449 4.728 0.0283 0.0037 -0.0156 0.0010
H13 2.139 -0.911 4.074 2.215 -1.085 4.047 0.0201 -0.0518 -0.0004 0.0053
H14 2.345 2.059 4.926 2.199 2.163 4.832 -0.0178 -0.0009 -0.0247 0.0024
H15 -0.034 -4.298 1.389 0.016 -4.455 1.400 0.0045 -0.0483 0.0508 0.0042
H16 0.568 -4.588 -4.038 0.630 -4.555 -4.004 -0.0111 0.0279 0.0083 0.0003
H17 1.128 0.045 -4.179 1.113 0.126 -4.382 0.0407 0.0220 -0.0388 0.0045
H18 -2.081 0.325 -3.801 -2.172 0.409 -3.658 -0.0404 0.0321 -0.0095 0.0025

Sum of the work: 0.0510 hartree. Energy above the relaxed shape: 0.0509 hartree

C[C@H]1CC[C@H](C2CC2)CC1

atom x y z x0 y0 z0 Fx Fy Fz work
C1 2.538 -5.617 2.918 2.481 -5.550 2.827 -0.0835 -0.0253 -0.1067 0.0064
C2 2.090 -3.169 1.480 2.176 -3.126 1.315 0.0535 0.0136 -0.0625 0.0077
C3 0.171 -3.381 -0.622 0.172 -3.412 -0.738 -0.0268 -0.0364 -0.0422 0.0030
C4 -0.137 -0.961 -2.280 -0.161 -0.984 -2.252 -0.0346 -0.0066 0.0280 0.0009
C5 -0.764 1.330 -0.683 -0.798 1.262 -0.556 -0.0235 -0.0426 0.0708 0.0063
C6 -1.152 3.696 -2.023 -1.065 3.658 -2.066 0.0614 0.0230 -0.0416 0.0031
C7 -3.578 4.315 -3.347 -3.519 4.232 -3.367 -0.0225 -0.0617 0.0461 0.0014
C8 -2.786 5.737 -1.086 -2.713 5.753 -1.099 -0.0161 0.0226 0.0602 -0.0008
C9 1.347 1.500 1.458 1.190 1.540 1.518 -0.1389 0.0287 0.0262 0.0123
C10 1.506 -0.820 2.944 1.519 -0.896 3.019 -0.0287 -0.0409 0.0235 0.0022
H11 0.719 -6.146 3.681 0.715 -6.032 3.782 -0.0013 -0.0038 0.0158 0.0006
H12 2.942 -7.230 1.476 2.992 -7.133 1.609 0.0005 0.0296 0.0260 0.0032
H13 3.899 -5.354 4.119 3.943 -5.355 4.268 0.0754 0.0048 0.0747 0.0072
H14 4.016 -2.685 0.394 3.978 -2.699 0.383 -0.0327 -0.0109 0.0207 0.0006
H15 -1.746 -3.850 0.247 -1.626 -3.915 0.162 0.0210 0.0015 -0.0114 0.0017
H16 0.710 -5.037 -2.092 0.666 -4.975 -1.991 -0.0134 0.0324 0.0377 0.0032
H17 -1.619 -1.049 -3.726 -1.633 -1.215 -3.681 0.0062 -0.0122 -0.0001 0.0010
H18 1.609 -0.649 -3.090 1.595 -0.567 -3.266 0.0389 0.0082 -0.0272 0.0025
H19 -2.684 0.757 0.460 -2.624 0.880 0.353 0.0389 0.0166 -0.0255 0.0036
H20 0.759 4.340 -3.032 0.633 4.232 -3.057 -0.0444 -0.0112 0.0192 0.0032
H21 -5.042 2.790 -3.150 -5.044 2.897 -3.113 0.0137 0.0215 -0.0027 0.0011
H22 -3.451 5.149 -5.048 -3.467 5.139 -5.193 0.0002 0.0285 -0.0556 0.0039
H23 -2.148 7.698 -1.408 -2.122 7.681 -1.398 -0.0061 -0.0140 0.0061 0.0001
H24 -3.745 5.376 0.904 -3.703 5.421 0.656 0.0180 0.0097 -0.0478 0.0065
H25 0.696 3.170 2.670 0.677 3.102 2.766 0.0093 -0.0226 -0.0089 0.0003
H26 2.888 2.120 0.673 2.994 2.048 0.637 0.0962 0.0244 -0.0453 0.0050
H27 -0.207 -1.336 4.084 -0.241 -1.328 4.020 0.0034 0.0156 -0.0118 0.0004
H28 2.875 -0.648 4.316 2.979 -0.660 4.460 0.0358 0.0076 0.0345 0.0043

Sum of the work: 0.0908 hartree. Energy above the relaxed shape: 0.0908 hartree

C=C[C@@H](OC(=O)CC(F)(F)F)C(C)=O

atom x y z x0 y0 z0 Fx Fy Fz work
C1 3.964 0.804 5.202 3.996 0.847 5.141 0.0287 -0.0022 0.0033 0.0003
C2 2.398 1.884 3.614 2.205 1.721 3.607 -0.0424 -0.0436 -0.0310 0.0078
C3 1.521 0.496 1.200 1.509 0.467 1.176 0.0169 -0.0040 -0.0004 0.0000
O4 -1.118 0.149 1.144 -1.169 0.107 1.194 -0.0420 0.0047 0.0322 0.0018
C5 -2.208 -1.107 -0.777 -2.048 -1.131 -0.843 0.1584 -0.0333 -0.0626 0.0151
O6 -0.586 -2.079 -2.350 -0.722 -2.052 -2.435 -0.0892 0.0290 0.0502 0.0043
C7 -4.936 -1.058 -0.793 -4.894 -1.130 -0.810 -0.0258 0.0046 0.0017 -0.0007
C8 -6.157 -3.010 -2.427 -6.051 -3.084 -2.525 0.0531 -0.0449 -0.0622 0.0075
F9 -5.532 -2.692 -5.072 -5.554 -2.666 -4.953 -0.0185 0.0009 0.0592 0.0037
F10 -5.195 -5.415 -1.890 -5.264 -5.414 -1.957 -0.0184 0.0371 -0.0017 0.0007
F11 -8.593 -3.101 -2.230 -8.572 -3.060 -2.256 -0.0121 0.0036 0.0018 -0.0001
C12 2.180 2.120 -0.964 2.247 2.178 -1.050 0.0306 0.0349 -0.0688 0.0050
C13 5.082 1.872 -2.167 4.905 1.889 -1.987 -0.0652 0.0184 0.1208 0.0168
O14 0.664 3.567 -1.928 0.744 3.659 -1.916 0.0133 -0.0124 0.0136 0.0000
H15 4.468 1.906 6.831 4.496 1.833 6.855 0.0037 -0.0064 0.0099 0.0004
H16 5.007 -0.932 4.725 4.999 -0.885 4.722 -0.0070 0.0108 0.0056 0.0003
H17 1.140 3.352 4.114 1.191 3.449 4.032 -0.0015 0.0232 0.0040 0.0009
H18 2.526 -1.277 0.842 2.456 -1.353 0.980 -0.0038 -0.0012 0.0104 0.0009
H19 -5.552 -1.457 1.134 -5.572 -1.449 1.102 -0.0044 0.0074 -0.0008 0.0001
H20 -5.511 0.839 -1.433 -5.540 0.730 -1.409 -0.0020 -0.0069 0.0065 0.0005
H21 6.141 1.874 -0.348 6.233 1.824 -0.414 0.0075 0.0010 -0.0203 0.0010
H22 5.304 3.441 -3.247 5.371 3.429 -3.260 0.0125 0.0387 -0.0347 0.0004
H23 5.040 0.137 -2.929 5.032 0.094 -2.995 0.0077 -0.0594 -0.0366 0.0025

Sum of the work: 0.0692 hartree. Energy above the relaxed shape: 0.0732 hartree